Reaction enthalpies from bond strengths (calculated, isolated molecules, 298.15 K, bond dissociation enthalpies in kJ/mol, machine-learned potential, ±2 kJ/mol)

CCc1cccc(OCF)c1 + hydrogen bromide, Br -> CC(Br)c1cccc(OCF)c1 + hydrogen, [H][H]
Broken: C-H in CCc1cccc(OCF)c1 365.0, Br-H in hydrogen bromide, Br 364.7
Formed: C-Br in CC(Br)c1cccc(OCF)c1 245.5, H-H in hydrogen, [H][H] 435.4
ΔH = 729.7 - 680.9 = 48.8 kJ/mol

CC(C)(C)CC#CCCN + hydrogen sulfide, S -> CC(C)(C)CC#CCS + methylamine, CN
Broken: C-C in CC(C)(C)CC#CCCN 300.8, S-H in hydrogen sulfide, S 380.5
Formed: C-S in CC(C)(C)CC#CCS 258.0, C-H in methylamine, CN 387.8
ΔH = 681.3 - 645.8 = 35.5 kJ/mol

N#CCOC(=O)NCC(F)(F)F + hydrogen chloride, Cl -> N#CCCl + O=C(O)NCC(F)(F)F
Broken: C-O in N#CCOC(=O)NCC(F)(F)F 325.6, Cl-H in hydrogen chloride, Cl 431.1
Formed: C-Cl in N#CCCl 297.3, O-H in O=C(O)NCC(F)(F)F 466.3
ΔH = 756.7 - 763.6 = -6.9 kJ/mol

OCCC(O)CCO + hydrogen, [H][H] -> CC(O)CCO + methanol, CO
Broken: C-C in OCCC(O)CCO 375.2, H-H in hydrogen, [H][H] 435.4
Formed: C-H in CC(O)CCO 429.8, C-H in methanol, CO 401.6
ΔH = 810.6 - 831.4 = -20.8 kJ/mol